Enthalpies of homolysis, computed (gas phase, 298.15 K, some bonds left out, machine-learned potential, ±0.4 kcal/mol):

**NC=CC1CC1Cl**

bond	radicals formed	enthalpy of homolysis (kcal/mol)
C-N	amino radical, [NH2] + [CH]=CC1CC1Cl	104.2
C-C	[CH]=CN + ClC1[CH]C1	112.1
C-Cl	NC=CC1[CH]C1 + chlorine atom, [Cl]	93.3
N-H	[NH]C=CC1CC1Cl + hydrogen atom, [H]	88.0
C-H	N[C]=CC1CC1Cl + hydrogen atom, [H]	108.0
C-H	NC=[C]C1CC1Cl + hydrogen atom, [H]	110.2
C-H	NC=C[C]1CC1Cl + hydrogen atom, [H]	90.9
C-H	NC=CC1[CH]C1Cl + hydrogen atom, [H]	108.5
C-H	NC=CC1C[C]1Cl + hydrogen atom, [H]	105.7

**O=C(O)C=CC1CC1**

bond	radicals formed	enthalpy of homolysis (kcal/mol)
C-O	O=[C]C=CC1CC1 + hydroxyl radical, [OH]	108.7
C-C	O=[C]O + [CH]=CC1CC1	105.5
C-C	[CH]=CC(=O)O + [CH]1CC1	112.9
O-H	[O]C(=O)C=CC1CC1 + hydrogen atom, [H]	109.1
C-H	O=C(O)[C]=CC1CC1 + hydrogen atom, [H]	112.3
C-H	O=C(O)C=[C]C1CC1 + hydrogen atom, [H]	107.7
C-H	O=C(O)C=C[C]1CC1 + hydrogen atom, [H]	93.0
C-H	O=C(O)C=CC1[CH]C1 + hydrogen atom, [H]	107.4

**OC1CC1C=CBr**

bond	radicals formed	enthalpy of homolysis (kcal/mol)
C-O	hydroxyl radical, [OH] + BrC=CC1[CH]C1	102.7
C-C	OC1[CH]C1 + [CH]=CBr	110.2
C-Br	[CH]=CC1CC1O + bromine atom, [Br]	81.0
C-H	O[C]1CC1C=CBr + hydrogen atom, [H]	102.1
C-H	OC1[CH]C1C=CBr + hydrogen atom, [H]	108.4
C-H	OC1C[C]1C=CBr + hydrogen atom, [H]	94.1
C-H	OC1CC1[C]=CBr + hydrogen atom, [H]	103.5
C-H	OC1CC1C=[C]Br + hydrogen atom, [H]	109.4